# Effects of one substituent, calculated (isolated molecules)

## Length of the C-C bond

substituent: molecule, length of the C-C bond (Å)
H: S=CCc1ccc(Cl)cc1, 1.500
carboxy: O=C(O)C(=S)Cc1ccc(Cl)cc1, 1.500
formyl: O=CC(=S)Cc1ccc(Cl)cc1, 1.502
fluoromethyl: FCC(=S)Cc1ccc(Cl)cc1, 1.504
methoxy: COC(=S)Cc1ccc(Cl)cc1, 1.508
cyclobutyl: S=C(Cc1ccc(Cl)cc1)C1CCC1, 1.512
ethynyl: C#CC(=S)Cc1ccc(Cl)cc1, 1.513
dimethylphosphino: CP(C)C(=S)Cc1ccc(Cl)cc1, 1.514
4-methoxyphenyl: COc1ccc(C(=S)Cc2ccc(Cl)cc2)cc1, 1.514
amino: NC(=S)Cc1ccc(Cl)cc1, 1.521

## Length of the C-Si bond

substituent: molecule, length of the C-Si bond (Å)
methoxycarbonyl: CC#CC[SiH2]C(=O)OC, 1.869
H: CC#CC[SiH3], 1.881
vinyl: C=C[SiH2]CC#CC, 1.883
dimethylamino: CC#CC[SiH2]N(C)C, 1.887
2-hydroxyethyl: CC#CC[SiH2]CCO, 1.888
trimethylsilyl: CC#CC[SiH2][Si](C)(C)C, 1.896

## Length of the C=O bond

substituent: molecule, length of the C=O bond (Å)
nitro: O=C(C[SiH3])[N+](=O)[O-], 1.182
chloro: O=C(Cl)C[SiH3], 1.185
phenoxy: O=C(C[SiH3])Oc1ccccc1, 1.199
methoxy: COC(=O)C[SiH3], 1.205
hydroxy: O=C(O)C[SiH3], 1.205
H: O=CC[SiH3], 1.208
hydroxymethyl: O=C(CO)C[SiH3], 1.215
carboxy: O=C(O)C(=O)C[SiH3], 1.215
vinyl: C=CC(=O)C[SiH3], 1.217
amino: NC(=O)C[SiH3], 1.218
silyl: O=C([SiH3])C[SiH3], 1.219
dimethylamino: CN(C)C(=O)C[SiH3], 1.227